**Bond dissociation enthalpies of Cc1ccc(C=NO)c(S)c1, computed (gas phase, 298.15 K, machine-learned potential, ±2 kJ/mol)**

| bond | radicals formed | bond dissociation enthalpy (kJ/mol) |
| --- | --- | --- |
| N-O | Cc1ccc(C=[N])c(S)c1 + [OH] | 256 |
| S-H | Cc1ccc(C=NO)c([S])c1 + [H] | 337 |
| O-H | Cc1ccc(C=N[O])c(S)c1 + [H] | 351 |
| C-S | Cc1c[c]c(C=NO)cc1 + [SH] | 368 |
| C-H | [CH2]c1ccc(C=NO)c(S)c1 + [H] | 372 |
| C-H | Cc1ccc([C]=NO)c(S)c1 + [H] | 428 |
| C-C | [CH3] + ON=Cc1cc[c]cc1S | 435 |
| C-C | Cc1cc[c]c(S)c1 + [CH]=NO | 471 |
| C-H | Cc1c[c]c(C=NO)c(S)c1 + [H] | 471 |
| C-H | Cc1[c]c(S)c(C=NO)cc1 + [H] | 474 |
| C-H | Cc1[c]cc(C=NO)c(S)c1 + [H] | 475 |